Conformers, computed (isolated molecules, atoms numbered as in the SMILES, hydrogens last, machine-learned potential, ±0.1 kcal/mol):

**FC(F)(F)Oc1ccsc1Cl**

| conformer | shape | relative energy (kcal/mol) |
| --- | --- | --- |
| 1 | F1-C2-O5-C6 56°; C2-O5-C6-C7 81° | 0.00 |
| 2 | F1-C2-O5-C6 70°; C2-O5-C6-C7 -27° | 0.72 |

13
FC(F)(F)Oc1ccsc1Cl conformer 1, 0.00 kcal/mol
F -1.7136 0.0492 -1.7141
C -0.7524 0.9668 -1.6906
F -1.1838 2.0558 -2.2919
F 0.2766 0.4773 -2.3845
O -0.3984 1.3079 -0.4295
C -0.0045 0.2594 0.3816
C 1.2919 -0.3190 0.3671
C 1.4152 -1.2874 1.3177
S -0.0223 -1.4942 2.2306
C -0.8236 -0.2713 1.3360
Cl -2.4333 0.1706 1.6573
H 2.0706 -0.0223 -0.3161
H 2.2775 -1.8927 1.5365

13
FC(F)(F)Oc1ccsc1Cl conformer 2, 0.72 kcal/mol
F 1.3329 1.4289 1.6289
C 1.0666 1.7690 0.3657
F 1.9672 2.6462 -0.0242
F -0.1319 2.3460 0.3576
O 1.1376 0.7143 -0.4726
C 0.1621 -0.2559 -0.3835
C -0.6103 -0.6050 0.7584
C -1.4484 -1.6460 0.4887
S -1.3015 -2.2132 -1.1195
C -0.1046 -1.0366 -1.4704
Cl 0.6245 -0.9199 -3.0032
H -0.5478 -0.1128 1.7138
H -2.1464 -2.1150 1.1602

**O=C1C[C@@H]([N+](=O)[O-])CN1[N+](=O)[O-]**

| conformer | shape | relative energy (kcal/mol) |
| --- | --- | --- |
| 1 | C3-C4-N5-O6 -168°; C8-N9-N10-O11 178° | 0.00 |
| 2 | C3-C4-N5-O6 53°; C8-N9-N10-O11 -179° | 0.41 |
| 3 | C3-C4-N5-O6 -6°; C8-N9-N10-O11 -178° | 0.70 |

17
O=C1C[C@@H]([N+](=O)[O-])CN1[N+](=O)[O-] conformer 1, 0.00 kcal/mol
O -1.2472 -1.7931 -1.4926
C -0.7943 -0.9098 -0.8317
C -1.5351 0.0057 0.1254
C -0.4626 0.7930 0.8485
N -0.0224 0.1000 2.1152
O 0.6680 0.7677 2.8667
O -0.3502 -1.0606 2.2878
C 0.7273 0.8086 -0.1110
N 0.5494 -0.4592 -0.8049
N 1.4865 -0.8043 -1.7849
O 1.3501 -1.8707 -2.3288
O 2.3636 0.0244 -1.9645
H -2.1497 0.6782 -0.4740
H -2.1785 -0.5703 0.7810
H -0.7471 1.7908 1.1610
H 1.6814 0.8478 0.4048
H 0.6606 1.6519 -0.7981

17
O=C1C[C@@H]([N+](=O)[O-])CN1[N+](=O)[O-] conformer 2, 0.41 kcal/mol
O -1.7922 -1.5095 -1.4551
C -0.9874 -0.9382 -0.7854
C 0.5241 -1.0431 -0.8706
C 1.0353 -0.3108 0.3594
N 2.3414 0.3783 0.1034
O 2.3934 1.1337 -0.8535
O 3.2544 0.1391 0.8750
C -0.0482 0.7214 0.6789
N -1.2374 0.0023 0.2429
N -2.4776 0.6369 0.4063
O -3.4581 0.0251 0.0653
O -2.4198 1.7463 0.9076
H 0.8349 -0.5204 -1.7757
H 0.8318 -2.0819 -0.9334
H 1.2169 -0.9742 1.1973
H 0.0983 1.6345 0.1025
H -0.1098 0.9605 1.7350

17
O=C1C[C@@H]([N+](=O)[O-])CN1[N+](=O)[O-] conformer 3, 0.70 kcal/mol
O -2.3212 0.9200 -1.1855
C -1.2731 0.5431 -0.7586
C -0.0153 1.3649 -0.5440
C 1.0552 0.3463 -0.2138
N 2.0984 0.8345 0.7466
O 2.0751 2.0002 1.0979
O 2.9088 -0.0050 1.1043
C 0.3126 -0.8389 0.4084
N -0.9471 -0.7648 -0.3191
N -1.9241 -1.7293 -0.0272
O -2.9498 -1.6809 -0.6583
O -1.6066 -2.5345 0.8306
H 0.1941 1.9771 -1.4148
H -0.1894 2.0282 0.3030
H 1.6128 0.0268 -1.0905
H 0.8059 -1.7886 0.2412
H 0.1637 -0.6991 1.4800